Reaction enthalpies from bond strengths (calculated, isolated molecules, 298.15 K, bond dissociation enthalpies in kcal/mol, from a machine-learned potential, ±0.5 kcal/mol)

CSCC=CCO + chloromethane (CCl) → methane (C) + CSC(Cl)C=CCO
Broken: H-C in CSCC=CCO 82.3, C-Cl in chloromethane (CCl) 83.6
Formed: H-C in methane (C) 104.7, C-Cl in CSC(Cl)C=CCO 64.9
ΔH = 165.9 - 169.6 = -3.7 kcal/mol

CSCC=CF + ammonia (N) → CSCC=CN + hydrogen fluoride (F)
Broken: C-F in CSCC=CF 124.1, N-H in ammonia (N) 107.2
Formed: C-N in CSCC=CN 102.8, F-H in hydrogen fluoride (F) 136.3
ΔH = 231.3 - 239.1 = -7.8 kcal/mol

CSCC=CO + chlorine (ClCl) → OC=CCl + CSCCl
Broken: C-C in CSCC=CO 96.9, Cl-Cl in chlorine (ClCl) 57.8
Formed: C-Cl in OC=CCl 97.8, C-Cl in CSCCl 76.0
ΔH = 154.7 - 173.8 = -19.1 kcal/mol

C[Si](C)(C)C=CCF + hydrogen chloride (Cl) → C[Si](C)(C)C=CC(F)Cl + hydrogen ([H][H])
Broken: C-H in C[Si](C)(C)C=CCF 82.4, Cl-H in hydrogen chloride (Cl) 103.0
Formed: C-Cl in C[Si](C)(C)C=CC(F)Cl 68.3, H-H in hydrogen ([H][H]) 104.1
ΔH = 185.4 - 172.4 = 13.0 kcal/mol